C60(CH3)2 isomers (errors not measured), computed:

place of the second group, from the first                         energy above the best (eV)
4 bonds and 5.1 Å away                                            1.29
3 bonds and 3.9 Å away                                            0.89
2 bonds and 2.7 Å away in the same hexagon                        1.47
5 bonds and 5.6 Å away                                            1.35
the neighbouring atom on a bond between a pentagon and a hexagon  0.73
4 bonds and 4.8 Å away                                            1.13
9 bonds and 7.7 Å away                                            1.50
7 bonds and 7.2 Å away                                            1.40
7 bonds and 7.0 Å away                                            1.18
the neighbouring atom on a bond between two hexagons              0.00
2 bonds and 2.5 Å away in the same pentagon                       1.56
6 bonds and 6.6 Å away                                            1.39
5 bonds and 5.9 Å away                                            1.38
6 bonds and 6.5 Å away                                            0.78
5 bonds and 5.2 Å away                                            0.53
3 bonds and 3.1 Å away in the same hexagon                        0.08
5 bonds and 5.8 Å away                                            1.43
6 bonds and 6.3 Å away                                            1.45
4 bonds and 4.4 Å away                                            1.48
3 bonds and 4.0 Å away                                            1.17
8 bonds and 7.5 Å away                                            1.09


Two equal groups on C60, energy above the best place (errors not measured):

| group | on the bond between two hexagons (eV) | across one hexagon (eV) | best place more than 3 bonds away (eV) |
| --- | --- | --- | --- |
| Cl | 0.00 | 0.01 | 0.44 |
| CH3 | 0.00 | 0.08 | 0.53 |
| H | 0.00 | 0.28 | 0.73 |
| Br | 0.08 | 0.00 | 0.43 |
| F | 0.00 | 0.21 | 0.62 |